Computed reaction enthalpies from bond strengths (gas phase, 298.15 K, bond dissociation enthalpies in kcal/mol, ±0.6 kcal/mol)

CC(C)C1CC(=O)N(C(C)C)C1 + O → CC(C)N1CC(O)CC1=O + CCC: ΔH 12.8 kcal/mol
  broken: C-C in CC(C)C1CC(=O)N(C(C)C)C1 86.5, O-H in O 118.6
  formed: C-O in CC(C)N1CC(O)CC1=O 93.9, C-H in CCC 98.4

CC(C)C1CC(=O)N(S)C1 + ClCl → CC(C)C1CC(=O)N(S)C1Cl + Cl: ΔH -34.5 kcal/mol
  broken: C-H in CC(C)C1CC(=O)N(S)C1 93.5, Cl-Cl in ClCl 57.8
  formed: C-Cl in CC(C)C1CC(=O)N(S)C1Cl 82.8, H-Cl in Cl 103.0